# Proton affinities of CC(C)ONC1CCC1, calculated (isolated molecules, 298.15 K, machine-learned potential, ±2 kJ/mol)

ion formed: atom, proton affinity (kJ/mol)
CC(C)O[NH2+]C1CCC1: N, 921
CC(C)[OH+]NC1CCC1: O, 825